Computed positions (pm), relaxed positions (pm), forces (nN, ±0.014) and work on the way back, half of force times distance (zJ), a distorted molecule. Atoms in the order of the SMILES, hydrogens last

**CO[C@H]1CC=CCC1**

atom x y z x0 y0 z0 Fx Fy Fz work
C1 239.7 -39.4 133.2 242.4 -37.5 140.5 -1.452 3.332 16.473 61
O2 133.4 -104.7 90.6 124.4 -105.8 105.2 -4.010 -4.578 5.024 57
C3 44.0 -37.7 11.9 47.0 -37.8 7.8 -3.486 -0.544 -2.049 -1
C4 -45.7 -139.9 -61.8 -47.8 -139.8 -52.4 -10.713 11.447 8.285 51
C5 -157.9 -62.9 -155.3 -153.0 -74.7 -137.3 11.848 -56.445 -6.599 303
C6 -177.7 38.3 -133.0 -178.6 56.4 -135.0 -10.907 61.885 7.740 557
C7 -99.3 137.6 -36.2 -106.8 152.0 -44.4 -13.552 13.509 -19.673 229
C8 -36.5 82.8 56.3 -31.7 78.5 66.2 14.353 -9.588 22.721 168
H9 238.1 72.1 187.6 221.8 59.2 187.1 -1.865 -3.775 -2.077 40
H10 304.6 -89.6 220.5 295.3 -100.0 211.9 -3.165 0.264 -2.845 26
H11 303.6 -24.6 69.0 306.0 -21.3 53.0 10.298 2.264 -11.537 108
H12 108.8 -18.4 -59.3 113.8 0.2 -70.8 4.224 4.517 -7.109 93
H13 -84.6 -192.4 24.6 -93.9 -195.9 29.4 -1.920 -0.660 -0.146 10
H14 13.4 -199.1 -97.7 9.0 -212.1 -111.1 9.713 -10.319 -8.210 101
H15 -222.6 -130.9 -207.9 -209.7 -138.5 -203.9 0.576 -0.238 -1.335 2
H16 -247.5 123.9 -208.4 -254.4 96.8 -200.9 2.065 -4.704 3.522 70
H17 -42.0 210.6 -100.5 -37.2 212.8 -103.1 0.595 -2.154 -0.199 -1
H18 -169.5 225.5 -11.5 -178.2 222.1 -0.7 0.249 -2.785 0.827 8
H19 -103.6 33.0 133.5 -102.5 38.1 138.9 0.778 1.502 -0.484 3
H20 43.4 157.4 118.9 34.2 147.3 119.2 -3.629 -2.931 -2.333 31

Sum of the work: 1916 zJ. Energy above the relaxed shape: 1720 zJ